Calculated conformers (gas phase, atoms numbered as in the SMILES, hydrogens last, ±0.004 eV):

CO[C@@]12CS[C@H]1C[C@@H](SC)C2

{"conformer": "1", "shape": "C1-O2-C3-C4 68°; C7-C8-S9-C10 68°", "relative_energy_ev": 0.000}
{"conformer": "2", "shape": "C1-O2-C3-C4 82°; C7-C8-S9-C10 -164°", "relative_energy_ev": 0.011}
{"conformer": "3", "shape": "C1-O2-C3-C4 72°; C7-C8-S9-C10 -63°", "relative_energy_ev": 0.027}
{"conformer": "4", "shape": "C1-O2-C3-C4 -48°; C7-C8-S9-C10 65°", "relative_energy_ev": 0.098}

CO[C@@]12CSC[C@@]1(C(F)F)[C@@H](S(C)(=O)=O)C2

{"conformer": "1", "shape": "C1-O2-C3-C4 78°; C6-C7-C8-F9 -161°; C7-C11-S12-C13 -135°", "relative_energy_ev": 0.000}
{"conformer": "2", "shape": "C1-O2-C3-C4 70°; C6-C7-C8-F9 81°; C7-C11-S12-C13 68°", "relative_energy_ev": 0.076}
{"conformer": "3", "shape": "C1-O2-C3-C4 72°; C6-C7-C8-F9 -41°; C7-C11-S12-C13 -133°", "relative_energy_ev": 0.201}

CO[C@@]12CSC[C@@]1(C(F)F)[C@H](S(C)(=O)=O)C2

{"conformer": "1", "shape": "C1-O2-C3-C4 64°; C6-C7-C8-F9 -50°; C7-C11-S12-C13 67°", "relative_energy_ev": 0.000}
{"conformer": "2", "shape": "C1-O2-C3-C4 69°; C6-C7-C8-F9 -159°; C7-C11-S12-C13 64°", "relative_energy_ev": 0.015}
{"conformer": "3", "shape": "C1-O2-C3-C4 67°; C6-C7-C8-F9 -158°; C7-C11-S12-C13 176°", "relative_energy_ev": 0.058}
{"conformer": "4", "shape": "C1-O2-C3-C4 63°; C6-C7-C8-F9 -50°; C7-C11-S12-C13 -178°", "relative_energy_ev": 0.084}

CO[C@@]12CSC[C@]1(C(F)F)[C@@H](S(C)(=O)=O)C2

{"conformer": "1", "shape": "C1-O2-C3-C4 67°; C6-C7-C8-F9 54°; C7-C11-S12-C13 -79°", "relative_energy_ev": 0.000}
{"conformer": "2", "shape": "C1-O2-C3-C4 -37°; C6-C7-C8-F9 -60°; C7-C11-S12-C13 -79°", "relative_energy_ev": 0.081}
{"conformer": "3", "shape": "C1-O2-C3-C4 66°; C6-C7-C8-F9 55°; C7-C11-S12-C13 169°", "relative_energy_ev": 0.096}

CO[C@@]12CSCC[C@@]1(OC(=O)[C@H]1CCC[C@@H]1Cl)S2

{"conformer": "1", "shape": "C1-O2-C3-C4 85°; C7-C8-O9-C10 87°; C8-O9-C10-O11 -7°; O9-C10-C12-C13 174°", "relative_energy_ev": 0.000}
{"conformer": "2", "shape": "C1-O2-C3-C4 85°; C7-C8-O9-C10 84°; C8-O9-C10-O11 -1°; O9-C10-C12-C13 78°", "relative_energy_ev": 0.011}
{"conformer": "3", "shape": "C1-O2-C3-C4 86°; C7-C8-O9-C10 84°; C8-O9-C10-O11 -4°; O9-C10-C12-C13 64°", "relative_energy_ev": 0.014}
{"conformer": "4", "shape": "C1-O2-C3-C4 87°; C7-C8-O9-C10 79°; C8-O9-C10-O11 0°; O9-C10-C12-C13 60°", "relative_energy_ev": 0.025}
{"conformer": "5", "shape": "C1-O2-C3-C4 86°; C7-C8-O9-C10 85°; C8-O9-C10-O11 -6°; O9-C10-C12-C13 175°", "relative_energy_ev": 0.026}

CO[C@@]12N[C@@H](CCCO)CC[C@@H]1[C@@H](P(C)C)CO2

{"conformer": "1", "shape": "C1-O2-C3-N4 -72°; N4-C5-C6-C7 75°; C5-C6-C7-C8 -70°; C6-C7-C8-O9 73°; C7-C8-O9-H30 -61°; O2 on C3 equatorial; O18 on C3 axial; C6 on C5 equatorial; C13 on C12 equatorial; hydrogen bond O9-H···N4 1.86 Å", "relative_energy_ev": 0.000}
{"conformer": "2", "shape": "C1-O2-C3-N4 -66°; N4-C5-C6-C7 -175°; C5-C6-C7-C8 175°; C6-C7-C8-O9 -64°; C7-C8-O9-H30 179°; O2 on C3 equatorial; O18 on C3 axial; C6 on C5 equatorial; C13 on C12 equatorial", "relative_energy_ev": 0.129}
{"conformer": "3", "shape": "C1-O2-C3-N4 -67°; N4-C5-C6-C7 -63°; C5-C6-C7-C8 -172°; C6-C7-C8-O9 -65°; C7-C8-O9-H30 65°; O2 on C3 equatorial; O18 on C3 axial; C6 on C5 equatorial; C13 on C12 equatorial", "relative_energy_ev": 0.132}
{"conformer": "4", "shape": "C1-O2-C3-N4 59°; N4-C5-C6-C7 80°; C5-C6-C7-C8 -54°; C6-C7-C8-O9 -46°; C7-C8-O9-H30 78°; O2 on C3 equatorial; O18 on C3 axial; C6 on C5 equatorial; C13 on C12 equatorial; hydrogen bond O9-H···N4 2.02 Å", "relative_energy_ev": 0.133}
{"conformer": "5", "shape": "C1-O2-C3-N4 65°; N4-C5-C6-C7 -60°; C5-C6-C7-C8 -174°; C6-C7-C8-O9 63°; C7-C8-O9-H30 65°; O2 on C3 equatorial; O18 on C3 axial; C6 on C5 equatorial; C13 on C12 equatorial", "relative_energy_ev": 0.156}